**Calculated bond strengths (gas phase, 298.15 K, some bonds left out, machine-learned potential, ±2 kJ/mol)**

CC(CO)P(C)(C)=O

bond: radicals formed; bond dissociation enthalpy (kJ/mol)
O-H: CC(C[O])P(C)(C)=O + hydrogen atom, [H]; 452.5
C-H: [CH2]P(C)(=O)C(C)CO + hydrogen atom, [H]; 431.0
C-H: [CH2]C(CO)P(C)(C)=O + hydrogen atom, [H]; 418.5
C-O: [CH2]C(C)P(C)(C)=O + hydroxyl radical, [OH]; 405.2
C-H: C[C](CO)P(C)(C)=O + hydrogen atom, [H]; 403.8
C-H: CC([CH]O)P(C)(C)=O + hydrogen atom, [H]; 385.8
C-C: methyl radical, [CH3] + CP(C)(=O)[CH]CO; 366.9
C-C: C[CH]P(C)(C)=O + [CH2]O; 363.5
C-P: CC(CO)[P](C)=O + methyl radical, [CH3]; 363.2
C-P: C[CH]CO + C[P](C)=O; 361.1

CC(=O)OC1CC1=O

C-H: [CH2]C(=O)OC1CC1=O + hydrogen atom, [H]; 411.9
C-H: CC(=O)O[C]1CC1=O + hydrogen atom, [H]; 404.1
C-C: methyl radical, [CH3] + O=[C]OC1CC1=O; 400.4

O=C(C=CBr)CC(F)(F)F

C-F: O=C(C=CBr)C[C](F)F + fluorine atom, [F]; 528.3
C-H: O=C([C]=CBr)CC(F)(F)F + hydrogen atom, [H]; 458.0
C-H: O=C(C=[C]Br)CC(F)(F)F + hydrogen atom, [H]; 451.0
C-H: O=C([CH]C(F)(F)F)C=CBr + hydrogen atom, [H]; 420.2
C-C: O=[C]CC(F)(F)F + [CH]=CBr; 395.1
C-C: [CH2]C(=O)C=CBr + F[C](F)F; 380.1
C-C: O=[C]C=CBr + [CH2]C(F)(F)F; 347.2
C-Br: [CH]=CC(=O)CC(F)(F)F + bromine atom, [Br]; 331.8

FC(F)(F)c1ccc(C2=CCC2)cc1

C-C: FC(F)(F)c1cc[c]cc1 + [C]1=CCC1; 505.7
C-F: fluorine atom, [F] + F[C](F)c1ccc(C2=CCC2)cc1; 492.0
C-H: FC(F)(F)c1[c]cc(C2=CCC2)cc1 + hydrogen atom, [H]; 477.0
C-H: FC(F)(F)c1c[c]c(C2=CCC2)cc1 + hydrogen atom, [H]; 474.9
C-H: FC(F)(F)c1ccc(C2=[C]CC2)cc1 + hydrogen atom, [H]; 467.3
C-C: F[C](F)F + [c]1ccc(C2=CCC2)cc1; 464.1
C-H: FC(F)(F)c1ccc(C2=CC[CH]2)cc1 + hydrogen atom, [H]; 385.8
C-H: FC(F)(F)c1ccc(C2=C[CH]C2)cc1 + hydrogen atom, [H]; 359.4

CC(C)CNCC#N

C-C: [CH2]NCC(C)C + [C]#N; 468.2
C-H: [CH2]C(C)CNCC#N + hydrogen atom, [H]; 424.5
C-H: C[C](C)CNCC#N + hydrogen atom, [H]; 404.1
N-H: CC(C)C[N]CC#N + hydrogen atom, [H]; 403.3
C-H: CC(C)[CH]NCC#N + hydrogen atom, [H]; 392.9
C-C: methyl radical, [CH3] + C[CH]CNCC#N; 370.5
C-N: [CH2]C(C)C + N#CC[NH]; 360.0
C-H: CC(C)CN[CH]C#N + hydrogen atom, [H]; 345.9
C-C: isopropyl radical, C[CH]C + [CH2]NCC#N; 345.4
C-N: CC(C)C[NH] + [CH2]C#N; 312.5

CN(C)C1CC(=O)N(CO)C1

O-H: CN(C)C1CC(=O)N(C[O])C1 + hydrogen atom, [H]; 447.0
C-H: CN(C)C1[CH]C(=O)N(CO)C1 + hydrogen atom, [H]; 405.5
C-N: CN(C)C1C[N]C(=O)C1 + [CH2]O; 402.4
C-H: CN(C)C1[CH]N(CO)C(=O)C1 + hydrogen atom, [H]; 394.5
C-H: [CH2]N(C)C1CC(=O)N(CO)C1 + hydrogen atom, [H]; 394.1
C-H: CN(C)[C]1CC(=O)N(CO)C1 + hydrogen atom, [H]; 382.1
C-H: CN(C)C1CC(=O)N([CH]O)C1 + hydrogen atom, [H]; 381.6
C-O: [CH2]N1CC(N(C)C)CC1=O + hydroxyl radical, [OH]; 381.4
C-N: methyl radical, [CH3] + C[N]C1CC(=O)N(CO)C1; 330.6
C-N: C[N]C + O=C1C[CH]CN1CO; 329.0